Proton affinities, computed (gas phase, 298.15 K, ±2 kJ/mol):

CC(CN)OC(=O)CP(C)C

ion formed	atom	proton affinity (kJ/mol)
CC(CN)OC(=O)C[PH+](C)C	P	973
CC(C[NH3+])OC(=O)CP(C)C	N	965

CC(CN)OC(=O)Cc1ccncc1

ion formed	atom	proton affinity (kJ/mol)
CC(CN)OC(=O)Cc1cc[nH+]cc1	N	959
CC(C[NH3+])OC(=O)Cc1ccncc1	N	939

CC(CO)OC(=O)CCC(=O)O

ion formed	atom	proton affinity (kJ/mol)
CC(CO)OC(=[OH+])CCC(=O)O	O	896

CC(COc1ccccc1)OC(=O)CB(O)O

ion formed	atom	proton affinity (kJ/mol)
CC(COc1ccccc1)OC(=[OH+])CB(O)O	O	878
CC(C[OH+]c1ccccc1)OC(=O)CB(O)O	O	857
CC(COc1ccccc1)[OH+]C(=O)CB(O)O	O	821

CC(COc1ccccc1)OC(=O)CC(F)(F)F

ion formed	atom	proton affinity (kJ/mol)
CC(C[OH+]c1ccccc1)OC(=O)CC(F)(F)F	O	858
CC(COc1ccccc1)OC(=[OH+])CC(F)(F)F	O	854
CC(COc1ccccc1)[OH+]C(=O)CC(F)(F)F	O	772

CC(COc1ccccc1)OC(=O)CCCO

ion formed	atom	proton affinity (kJ/mol)
CC(COc1ccccc1)OC(=[OH+])CCCO	O	904
CC(C[OH+]c1ccccc1)OC(=O)CCCO	O	884

CC(CP(C)C)OC(=O)CC(F)(F)F

ion formed	atom	proton affinity (kJ/mol)
CC(C[PH+](C)C)OC(=O)CC(F)(F)F	P	959
CC(CP(C)C)OC(=[OH+])CC(F)(F)F	O	839

CC(CS(C)(=O)=O)OC(=O)C[Si](C)(C)C

ion formed	atom	proton affinity (kJ/mol)
CC(CS(C)(=O)=O)OC(=[OH+])C[Si](C)(C)C	O	903
CC(CS(C)(=O)=O)[OH+]C(=O)C[Si](C)(C)C	O	839